One bond to hydrogen stretched or pressed: calculated positions (Å) and forces (kcal/mol/Å, ±0.2); atoms in the order of the SMILES, hydrogens last

molecule                         bond     relaxed length (Å)  length (Å)  force on H, away from its neighbour (kcal/mol/Å)  energy above the relaxed shape (kcal/mol)
C/N=C(/C[SiH3])C(N)=O            Si5–H15  1.479               1.923       -72.9                                             22.3
CS(=O)(=O)C[C@H](Br)c1ccc(F)cc1  C1–H15   1.087               1.195       -63.4                                             3.8
C#C[C@H]1C[C@H]1[S@@](C)=O       C4–H12   1.079               0.992       90.6                                              3.6
O=C=CCC1CCC1                     C7–H15   1.087               0.956       148.3                                             8.5

C/N=C(/C[SiH3])C(N)=O:

atom x y z Fx Fy Fz
C1 -1.979 -1.105 1.042 -0.8 -0.1 0.0
N2 -1.300 -0.847 -0.216 0.4 -0.2 -0.4
C3 -0.337 -0.017 -0.269 0.3 -0.7 1.7
C4 0.438 0.173 -1.533 1.2 -0.2 -4.1
Si5 2.196 -0.524 -1.458 16.4 -9.8 -59.4
C6 0.209 0.761 0.911 -0.8 1.1 0.4
N7 -0.586 1.738 1.405 -0.7 -0.9 -0.9
O8 1.328 0.527 1.332 0.8 -0.6 -0.9
H9 -3.014 -0.769 0.957 0.5 -0.1 0.1
H10 -1.522 -0.641 1.918 0.1 0.1 0.2
H11 -2.007 -2.182 1.193 0.1 0.2 -0.3
H12 0.513 1.236 -1.778 0.3 -0.4 -0.2
H13 -0.101 -0.331 -2.335 0.1 0.4 0.1
H14 3.141 0.428 -0.856 0.7 -0.9 -3.0
H15 2.740 -0.842 -3.275 -20.5 12.1 68.9
H16 2.200 -1.803 -0.728 1.0 -0.4 -2.8
H17 -1.526 1.856 1.076 0.8 0.0 0.2
H18 -0.266 2.265 2.196 0.1 0.4 0.4

CS(=O)(=O)C[C@H](Br)c1ccc(F)cc1:

atom x y z Fx Fy Fz
C1 -0.740 -0.348 2.093 30.2 40.6 -27.3
S2 -2.039 -0.936 1.050 2.1 1.6 -1.4
O3 -2.730 -1.965 1.768 0.0 -0.2 0.6
O4 -2.753 0.197 0.535 -0.8 0.3 -0.1
C5 -1.236 -1.740 -0.336 0.3 -0.3 0.2
C6 -0.797 -0.771 -1.421 -0.6 0.0 -0.1
Br7 -0.261 -1.848 -2.975 0.0 0.1 0.2
C8 0.306 0.156 -1.014 1.6 0.1 -0.3
C9 1.570 -0.324 -0.665 -1.3 -0.2 -0.7
C10 2.553 0.539 -0.206 0.6 0.1 0.1
C11 2.254 1.888 -0.103 0.2 0.4 0.3
F12 3.201 2.725 0.342 -0.3 -0.2 -0.1
C13 1.017 2.400 -0.448 0.3 -0.8 0.0
C14 0.042 1.519 -0.908 -0.6 0.5 -0.4
H15 -0.101 0.486 1.524 -33.8 -44.2 30.3
H16 -1.249 0.081 2.954 0.9 1.4 -0.6
H17 -0.125 -1.188 2.401 1.4 0.6 -0.6
H18 -0.410 -2.338 0.050 -0.2 0.2 -0.1
H19 -2.007 -2.416 -0.705 0.0 0.0 -0.1
H20 -1.656 -0.203 -1.765 0.1 -0.2 0.1
H21 1.792 -1.378 -0.771 0.1 0.0 0.1
H22 3.539 0.188 0.063 -0.2 0.1 0.0
H23 0.828 3.458 -0.354 -0.2 0.4 -0.1
H24 -0.940 1.894 -1.160 0.3 -0.2 0.1

C#C[C@H]1C[C@H]1[S@@](C)=O:

atom x y z Fx Fy Fz
C1 -0.865 -1.888 1.836 0.3 -1.3 0.9
C2 -1.072 -0.910 1.163 -0.3 1.5 -1.1
C3 -1.326 0.250 0.346 1.1 -1.1 0.4
C4 -0.843 1.608 0.790 52.0 -68.2 16.4
C5 -0.186 0.940 -0.375 0.1 -0.9 0.5
S6 1.482 0.358 -0.145 -0.1 -0.5 0.0
C7 1.381 -0.972 -1.347 -0.2 0.3 0.0
O8 2.371 1.390 -0.726 0.0 0.1 -0.2
H9 -0.678 -2.739 2.441 -0.1 0.1 -0.2
H10 -2.259 0.224 -0.197 -0.1 0.2 -0.1
H11 -0.284 1.641 1.713 0.8 -1.3 0.1
H12 -1.429 2.388 0.609 -53.6 71.0 -16.9
H13 -0.365 1.318 -1.374 -0.1 0.2 0.0
H14 2.364 -1.433 -1.388 0.2 -0.1 -0.1
H15 0.635 -1.694 -1.017 0.2 0.1 0.0
H16 1.126 -0.546 -2.315 0.0 -0.1 0.1

O=C=CCC1CCC1:

atom x y z Fx Fy Fz
O1 -2.448 -1.629 2.736 -0.4 0.0 0.2
C2 -1.432 -1.663 2.168 0.6 0.1 -0.3
C3 -0.296 -1.709 1.512 0.1 -0.4 0.5
C4 -0.196 -1.364 0.046 0.4 0.5 0.0
C5 0.563 -0.072 -0.190 -0.7 -0.8 0.4
C6 -0.087 1.255 0.263 2.0 -1.4 -0.2
C7 0.475 1.911 -1.018 84.2 -92.7 68.7
C8 0.620 0.499 -1.625 0.8 -0.3 1.7
H9 0.581 -1.966 2.088 -0.3 0.2 -0.2
H10 -1.198 -1.268 -0.377 0.1 -0.1 0.1
H11 0.294 -2.183 -0.486 -0.1 -0.2 -0.1
H12 1.572 -0.150 0.222 -0.1 0.1 -0.1
H13 0.206 1.668 1.225 -0.2 -0.3 0.2
H14 -1.175 1.178 0.224 -0.1 0.2 -0.1
H15 -0.080 2.540 -1.477 -86.8 96.8 -71.3
H16 1.450 2.361 -0.833 0.9 -1.6 0.9
H17 -0.274 0.217 -2.184 -0.1 0.2 -0.2
H18 1.499 0.285 -2.228 0.0 -0.4 -0.1